**Geometry and vibrations (computed, gas phase, Å, at the energy minimum)**

**COC(=O)c1cccc(/C=C/n2nccn2)c1, C12H11N3O2**

Frequencies (harmonic, cm-1): 13, 36, 55, 68, 102, 110, 144, 160, 194, 208, 245, 309, 325, 348, 357, 431, 465, 522, 544, 605, 668, 685, 686, 699, 763, 807, 823, 837, 848, 858, 895, 927, 934, 946, 976, 978, 989, 1002, 1016, 1036, 1091, 1112, 1139, 1172, 1186, 1189, 1215, 1231, 1256, 1296, 1303, 1324, 1330, 1347, 1378, 1429, 1450, 1472, 1486, 1496, 1506, 1509, 1520, 1629, 1656, 1712, 1779, 3067, 3150, 3179, 3181, 3188, 3200, 3203, 3226, 3241, 3272, 3288
Zero-point energy: 135.8 kcal/mol
Entropy at 298.15 K (vibrations below 60 cm^-1 counted as 60): 517.6 J/(mol K)
Rotational constants (GHz): 1.142, 0.183, 0.158

28
COC(=O)c1cccc(/C=C/n2nccn2)c1 C12H11N3O2
C -0.531 -0.094 -2.031
H -0.477 0.609 2.046
H 2.891 -1.192 -0.650
O -1.986 0.292 -3.840
C 0.483 0.150 2.219
H -4.040 0.024 -3.970
H -1.088 0.297 -0.023
H -3.189 0.636 -5.417
C -0.288 -0.044 -0.664
C 1.899 -0.066 5.356
H 2.691 -0.360 6.020
H 0.282 0.953 6.544
C 1.929 -0.883 -1.038
H 2.219 -0.798 1.591
H -3.494 1.707 -4.019
N 0.839 0.181 3.575
C 0.950 -0.432 -0.146
H 2.458 -1.284 -3.075
C 0.457 -0.537 -2.912
N 0.032 0.740 4.474
C -3.267 0.694 -4.337
C 1.269 -0.382 1.280
N 1.973 -0.318 4.052
O -2.771 0.687 -1.776
C 0.692 0.592 5.619
H 0.256 -0.572 -3.971
C 1.686 -0.935 -2.405
C -1.875 0.336 -2.504

**COC(=O)c1cccc(/C=N/O)c1[C@@H](C)c1[nH]c(O)cc1B(O)O, C15H17BN2O6**

Frequencies (harmonic, cm-1): 18, 36, 39, 47, 56, 71, 93, 119, 124, 134, 137, 150, 160, 169, 181, 199, 208, 239, 243, 259, 271, 284, 322, 332, 342, 350, 358, 394, 403, 414, 471, 492, 509, 531, 542, 550, 558, 586, 603, 616, 634, 660, 684, 702, 734, 752, 760, 767, 786, 807, 824, 842, 928, 936, 961, 982, 984, 995, 998, 1031, 1040, 1042, 1063, 1079, 1113, 1123, 1151, 1162, 1182, 1184, 1189, 1218, 1235, 1272, 1280, 1288, 1293, 1297, 1319, 1333, 1370, 1391, 1408, 1412, 1434, 1473, 1489, 1489, 1498, 1501, 1504, 1506, 1522, 1532, 1567, 1626, 1635, 1640, 1673, 1765, 3040, 3064, 3111, 3116, 3138, 3148, 3156, 3179, 3188, 3201, 3213, 3224, 3649, 3843, 3848, 3864, 3895
Zero-point energy: 199.5 kcal/mol
Entropy at 298.15 K (vibrations below 60 cm^-1 counted as 60): 678.3 J/(mol K)
Rotational constants (GHz): 0.338, 0.193, 0.162

41
COC(=O)c1cccc(/C=N/O)c1[C@@H](C)c1[nH]c(O)cc1B(O)O C15H17BN2O6
H 0.534 -1.859 0.641
O -1.076 2.645 -0.481
C -3.359 -0.230 0.464
H 0.656 -2.626 -2.602
O 4.333 -3.358 0.452
C -3.115 -0.775 -0.764
B -0.964 -1.790 -1.964
C -1.186 -0.744 0.425
O -1.511 -1.957 -3.210
N 4.123 -1.977 0.344
C 2.469 -0.342 -0.124
H -2.037 4.100 0.648
C 1.770 2.300 -0.626
H -2.091 0.256 2.060
C -0.384 2.077 0.511
H -2.698 3.732 -0.972
C -1.715 -1.121 -0.796
C 0.224 -0.861 0.936
C 1.195 0.106 0.268
H -3.852 -0.937 -1.535
O 0.309 -2.262 -1.784
H -5.223 0.101 0.504
H 4.336 0.145 -1.039
H 3.720 2.504 -1.501
N -2.207 -0.227 1.186
C -2.274 3.316 -0.066
H -2.963 2.609 0.390
H 1.360 -1.001 2.762
H 0.075 0.198 2.835
C 3.370 0.529 -0.745
C 0.878 1.450 0.022
H 1.476 3.322 -0.822
C 2.895 -1.735 0.089
C 3.025 1.843 -1.003
H -0.315 -1.534 2.924
H 2.189 -2.554 -0.001
O -0.723 2.131 1.671
C 0.334 -0.790 2.463
H 5.265 -3.409 0.674
H -2.381 -1.567 -3.288
O -4.464 0.292 1.057

**COC(=O)c1cccc(/C=N\O)c1[C@@H](C)c1[nH]c(O)cc1B(O)O, C15H17BN2O6**

Frequencies (harmonic, cm-1): 28, 34, 40, 50, 59, 74, 83, 114, 120, 125, 139, 155, 171, 180, 189, 190, 218, 237, 247, 267, 283, 309, 332, 337, 356, 366, 369, 392, 402, 427, 454, 499, 501, 520, 541, 550, 571, 590, 598, 624, 649, 663, 688, 725, 734, 750, 775, 783, 789, 809, 827, 853, 897, 917, 934, 952, 959, 984, 995, 998, 1035, 1042, 1066, 1079, 1109, 1118, 1148, 1166, 1181, 1185, 1195, 1207, 1225, 1264, 1270, 1284, 1291, 1318, 1321, 1326, 1371, 1374, 1379, 1399, 1408, 1471, 1483, 1488, 1495, 1496, 1509, 1509, 1512, 1526, 1568, 1628, 1634, 1639, 1696, 1776, 3031, 3062, 3102, 3131, 3136, 3144, 3164, 3175, 3186, 3200, 3214, 3249, 3666, 3838, 3867, 3871, 3880
Zero-point energy: 199.5 kcal/mol
Entropy at 298.15 K (vibrations below 60 cm^-1 counted as 60): 675.8 J/(mol K)
Rotational constants (GHz): 0.319, 0.207, 0.164

41
COC(=O)c1cccc(/C=N\O)c1[C@@H](C)c1[nH]c(O)cc1B(O)O C15H17BN2O6
C -1.780 1.230 -0.930
C 0.842 -2.641 -0.485
H -0.403 -0.905 -3.124
H -1.880 -0.888 2.556
N 0.914 2.584 2.396
O 0.061 -3.217 0.232
O 1.274 -3.158 -1.651
O -3.519 3.436 1.324
H 4.524 0.134 -0.503
C 1.427 0.919 0.654
H 3.333 -1.979 -1.029
C -1.555 0.718 0.335
H -2.158 1.454 2.235
H -1.094 -1.322 0.251
H -0.418 0.077 2.872
N -2.213 1.522 1.235
C 0.749 2.112 1.220
H 1.159 -4.729 -2.907
H -0.288 -1.643 2.512
H -0.354 -4.393 -2.014
C 1.473 -1.323 -0.202
B -1.310 0.637 -2.268
H -1.229 0.954 -4.216
C 3.478 0.019 -0.257
C 2.816 -1.164 -0.544
H 0.076 2.694 0.602
C -0.838 -0.735 2.275
H -3.889 4.096 0.735
H -2.955 3.050 -1.551
H 3.277 1.986 0.578
C 0.747 -0.282 0.400
O -1.493 1.385 -3.403
C -0.718 -0.449 0.776
O -0.749 -0.618 -2.278
C -2.820 2.547 0.573
C 0.730 -4.447 -1.951
O 1.779 1.780 3.160
H 1.803 2.253 3.995
H 1.004 -5.164 -1.181
C 2.781 1.054 0.346
C -2.584 2.414 -0.765

**COC(=O)c1cccc(CCCc2cnccn2)c1, C15H16N2O2**

Frequencies (harmonic, cm-1): 14, 22, 38, 47, 68, 81, 112, 151, 160, 191, 208, 220, 278, 318, 350, 362, 383, 406, 422, 439, 483, 500, 521, 574, 618, 648, 679, 707, 757, 765, 785, 807, 828, 832, 868, 873, 906, 939, 954, 959, 990, 1004, 1005, 1018, 1019, 1034, 1040, 1077, 1084, 1117, 1137, 1159, 1183, 1186, 1190, 1196, 1211, 1218, 1235, 1261, 1296, 1314, 1322, 1331, 1343, 1373, 1386, 1392, 1438, 1471, 1482, 1485, 1492, 1496, 1497, 1509, 1512, 1521, 1579, 1624, 1633, 1656, 1777, 3040, 3043, 3050, 3066, 3084, 3089, 3105, 3148, 3172, 3174, 3175, 3180, 3186, 3194, 3196, 3224
Zero-point energy: 179.7 kcal/mol
Entropy at 298.15 K (vibrations below 60 cm^-1 counted as 60): 557.8 J/(mol K)
Rotational constants (GHz): 1.001, 0.165, 0.153

35
COC(=O)c1cccc(CCCc2cnccn2)c1 C15H16N2O2
C 2.700 -3.283 2.898
N 1.705 -3.668 0.765
H -3.347 4.816 -2.630
C -3.660 4.530 -1.630
H 1.631 -0.632 -2.261
C 2.642 -3.939 1.674
C -0.988 2.173 -0.776
C -0.386 1.044 -1.323
H 3.367 -4.700 1.420
H 0.158 -1.309 2.573
C 0.663 0.404 -0.665
O -2.582 3.898 -0.933
H 0.858 -2.894 -1.687
C 0.813 -2.727 1.089
N 1.817 -2.342 3.233
H 1.913 0.444 1.075
H -0.751 0.676 -2.273
H 2.171 -1.100 -0.662
C 1.097 0.927 0.553
C -2.101 2.800 -1.538
H 0.850 2.443 2.051
C 0.328 -2.031 -1.286
H -0.858 -1.574 0.464
H -0.499 -1.811 -1.964
C 0.498 2.056 1.105
C -0.249 -2.394 0.081
O -2.535 2.380 -2.582
H 3.470 -3.518 3.619
H -1.022 3.559 0.863
C 0.882 -2.074 2.322
C -0.549 2.684 0.445
C 1.287 -0.837 -1.246
H -0.904 -3.260 -0.030
H -4.508 3.855 -1.702
H -3.913 5.404 -1.041

**COC(=O)c1cccc(CCOC(=O)n2ccnc2/C=N\O)c1, C15H15N3O5**

Frequencies (harmonic, cm-1): 14, 24, 37, 47, 58, 74, 90, 102, 118, 139, 163, 168, 188, 214, 218, 232, 251, 273, 297, 347, 352, 376, 390, 428, 445, 478, 533, 538, 555, 597, 618, 633, 680, 707, 720, 759, 775, 783, 789, 792, 826, 831, 865, 877, 885, 891, 910, 936, 942, 951, 1000, 1002, 1005, 1017, 1029, 1037, 1073, 1089, 1116, 1141, 1142, 1185, 1187, 1191, 1218, 1224, 1234, 1239, 1282, 1315, 1326, 1333, 1342, 1358, 1378, 1388, 1414, 1438, 1472, 1482, 1490, 1496, 1507, 1512, 1516, 1523, 1569, 1580, 1630, 1636, 1660, 1782, 1814, 3050, 3065, 3070, 3104, 3136, 3150, 3165, 3180, 3192, 3197, 3224, 3264, 3274, 3306, 3347
Zero-point energy: 184.4 kcal/mol
Entropy at 298.15 K (vibrations below 60 cm^-1 counted as 60): 626.2 J/(mol K)
Rotational constants (GHz): 0.346, 0.215, 0.147

38
COC(=O)c1cccc(CCOC(=O)n2ccnc2/C=N\O)c1 C15H15N3O5
O 0.487 -0.016 -3.481
C 0.371 0.623 -1.294
C 1.399 2.687 0.924
C 0.419 0.023 3.144
C 1.225 1.784 -1.466
H -3.971 -0.604 1.693
H -0.268 2.070 2.919
O 0.964 1.516 1.363
C -1.978 -0.322 2.432
O 1.624 3.660 1.588
H 0.128 0.000 4.196
C -2.928 -0.857 1.569
H -0.727 -4.809 -2.493
C 2.394 3.345 -2.405
C 2.348 3.670 -1.088
H 1.364 -0.512 3.054
C -0.626 -0.638 2.286
H 2.882 3.870 -3.205
H 0.789 -1.781 1.131
O -1.643 -3.163 -1.616
C -2.538 -1.703 0.536
C -1.194 -2.035 0.394
C 0.634 1.477 2.772
N 1.693 2.181 -2.630
H 2.756 4.480 -0.516
H -0.033 0.406 -0.321
H -2.290 0.351 3.221
H -3.263 -2.099 -0.158
H -0.421 -3.248 -3.282
H 1.448 1.927 3.335
C -0.693 -2.892 -0.717
H -2.036 -4.003 -3.404
O 0.443 -3.287 -0.797
C -0.249 -1.515 1.277
N 1.612 2.671 -0.470
C -1.166 -3.856 -2.775
H 1.025 0.808 -3.497
N 0.022 -0.211 -2.215

**COC(=O)c1cccc(Cl)c1N[C@@H]1COc2c1nnc1ccoc21, C16H12ClN3O4**

Frequencies (harmonic, cm-1): 12, 28, 50, 54, 82, 99, 114, 137, 155, 175, 190, 202, 212, 243, 260, 276, 307, 310, 355, 372, 405, 426, 439, 494, 497, 532, 556, 567, 573, 586, 618, 631, 683, 698, 731, 747, 767, 770, 790, 804, 810, 828, 839, 866, 885, 892, 908, 938, 942, 974, 991, 1023, 1038, 1051, 1071, 1102, 1105, 1134, 1144, 1152, 1156, 1179, 1186, 1219, 1231, 1242, 1248, 1264, 1282, 1292, 1329, 1337, 1359, 1367, 1401, 1429, 1446, 1474, 1483, 1487, 1496, 1503, 1510, 1549, 1576, 1588, 1623, 1643, 1710, 1747, 3064, 3081, 3135, 3149, 3165, 3182, 3200, 3214, 3228, 3270, 3291, 3474
Zero-point energy: 166.5 kcal/mol
Entropy at 298.15 K (vibrations below 60 cm^-1 counted as 60): 598.0 J/(mol K)
Rotational constants (GHz): 0.384, 0.184, 0.139

36
COC(=O)c1cccc(Cl)c1N[C@@H]1COc2c1nnc1ccoc21 C16H12ClN3O4
H -1.026 -1.845 2.357
C 2.513 -2.252 2.693
C -2.090 -1.630 2.288
H -3.489 1.579 1.121
C 2.228 -1.045 -0.629
C 2.039 -0.087 -2.647
C -3.025 3.159 -0.249
N 1.129 0.580 0.814
O 2.466 -1.283 -1.924
H -2.516 -1.487 3.274
Cl -0.411 3.143 -3.250
C -1.827 -0.360 0.355
C -1.338 2.642 -1.876
H -2.314 4.531 -1.754
C -2.234 3.543 -1.325
N 1.413 -0.138 1.903
H -2.592 -2.435 1.759
H 1.320 1.780 -1.788
H -0.517 -0.487 -1.699
O -1.336 -1.334 -0.178
H 2.939 0.470 -2.902
O 3.157 -2.969 0.636
C 2.086 -1.277 1.719
H -3.732 3.856 0.176
C 3.134 -3.220 1.989
C 1.527 0.135 -0.371
C 1.129 0.714 -1.709
C -1.190 1.340 -1.377
C -2.897 1.884 0.273
H 3.608 -4.139 2.283
C -1.987 0.977 -0.273
C 2.519 -1.787 0.485
O -2.288 -0.385 1.607
H 1.522 -0.412 -3.543
H 2.370 -2.216 3.758
N -0.289 0.456 -1.996